Bond dissociation enthalpies of OC1CCSC1NCc1cnn[nH]1 (computed, isolated molecules, 298.15 K, machine-learned potential, ±2 kJ/mol)

| bond | radicals formed | bond dissociation enthalpy (kJ/mol) |
| --- | --- | --- |
| C-O | [OH] + [CH]1CCSC1NCc1cnn[nH]1 | 399 |
| C-N | OC1[CH]SCC1 + [NH]Cc1cnn[nH]1 | 323 |
| C-N | [NH]C1SCCC1O + [CH2]c1cnn[nH]1 | 299 |
| C-C | [CH2]NC1SCCC1O + [c]1cnn[nH]1 | 446 |
| O-H | [O]C1CCSC1NCc1cnn[nH]1 + [H] | 450 |
| C-H | O[C]1CCSC1NCc1cnn[nH]1 + [H] | 394 |
| C-H | OC1[CH]CSC1NCc1cnn[nH]1 + [H] | 415 |
| C-H | OC1C[CH]SC1NCc1cnn[nH]1 + [H] | 385 |
| C-H | OC1CCS[C]1NCc1cnn[nH]1 + [H] | 378 |
| N-H | OC1CCSC1[N]Cc1cnn[nH]1 + [H] | 395 |
| C-H | OC1CCSC1N[CH]c1cnn[nH]1 + [H] | 353 |
| C-H | OC1CCSC1NCc1[c]nn[nH]1 + [H] | 500 |
| N-H | OC1CCSC1NCC1=CN=N[N]1 + [H] | 450 |